Effects of one substituent, computed (gas phase, 298.15 K, machine-learned potential, ±0.5 kcal/mol)

Bond dissociation enthalpy:

substituent: molecule | product | bond dissociation enthalpy (kcal/mol)
trimethylsilyl: C=CCCC(=N)OC[Si](C)(C)C | C=CCCC(=N)[O] + [CH2][Si](C)(C)C | 74.0
carboxy: C=CCCC(=N)OCC(=O)O | C=CCCC(=N)[O] + [CH2]C(=O)O | 74.2
dimethylamino: C=CCCC(=N)OCN(C)C | C=CCCC(=N)[O] + [CH2]N(C)C | 76.5
H: C=CCCC(=N)OC | C=CCCC(=N)[O] + [CH3] | 78.2
cyanomethyl: C=CCCC(=N)OCCC#N | C=CCCC(=N)[O] + [CH2]CC#N | 81.9

Deprotonation enthalpy:

substituent: molecule | product | deprotonation enthalpy (kcal/mol)
nitro: O=[N+]([O-])COCC(F)(F)F | O=[N+]([O-])[CH-]OCC(F)(F)F | 348.1
formyl: O=CCOCC(F)(F)F | O=C[CH-]OCC(F)(F)F | 351.8
acetyl: CC(=O)COCC(F)(F)F | CC(=O)[CH-]OCC(F)(F)F | 355.0
carboxy: O=C(O)COCC(F)(F)F | O=C(O)[CH-]OCC(F)(F)F | 359.1
methoxycarbonyl: COC(=O)COCC(F)(F)F | COC(=O)[CH-]OCC(F)(F)F | 362.5

Proton affinity:

substituent: molecule | product | proton affinity (kcal/mol)
dimethylamino: CSc1cccc(C(=O)CN(C)C)c1 | CSc1cccc(C(=[OH+])CN(C)C)c1 | 208.0
hydroxy: CSc1cccc(C(=O)CO)c1 | CSc1cccc(C(=[OH+])CO)c1 | 208.0
acetoxy: CSc1cccc(C(=O)COC(C)=O)c1 | CSc1cccc(C(=[OH+])COC(C)=O)c1 | 210.7
carboxy: CSc1cccc(C(=O)CC(=O)O)c1 | CSc1cccc(C(=[OH+])CC(=O)O)c1 | 212.9
acetyl: CSc1cccc(C(=O)CC(C)=O)c1 | CSc1cccc(C(=[OH+])CC(C)=O)c1 | 214.9